Computed conformers (gas phase, atoms numbered as in the SMILES, hydrogens last, machine-learned potential, ±0.4 kJ/mol)

C#Cc1cccc([C@H](O)c2ccccc2/C=N\O)n1:

conformer	shape	relative energy (kJ/mol)
1	C6-C7-C8-O9 165°; C7-C8-O9-H25 19°; C7-C8-C10-C11 -122°; C14-C15-C16-N17 51°; C16-N17-O18-H31 178°; hydrogen bond O9-H···N19 1.97 Å	0.0
2	C6-C7-C8-O9 175°; C7-C8-O9-H25 8°; C7-C8-C10-C11 82°; C14-C15-C16-N17 -57°; C16-N17-O18-H31 180°; hydrogen bond O9-H···N19 1.92 Å	0.8
3	C6-C7-C8-O9 9°; C7-C8-O9-H25 176°; C7-C8-C10-C11 49°; C14-C15-C16-N17 118°; C16-N17-O18-H31 -176°; hydrogen bond O9-H···O18 2.09 Å	4.7

C=C[C@H](OC(=O)Cc1ccc(F)cc1)[Si](C)(C)C:

conformer	shape	relative energy (kJ/mol)
1	C1-C2-C3-O4 9°; C2-C3-O4-C5 138°; C3-O4-C5-O6 -5°; O4-C5-C7-C8 -82°; C5-C7-C8-C9 92°	0.0
2	C1-C2-C3-O4 -139°; C2-C3-O4-C5 143°; C3-O4-C5-O6 -4°; O4-C5-C7-C8 -81°; C5-C7-C8-C9 90°	2.0
3	C1-C2-C3-O4 -141°; C2-C3-O4-C5 145°; C3-O4-C5-O6 -5°; O4-C5-C7-C8 -79°; C5-C7-C8-C9 -89°	2.0

CO[C@H](Nc1cnn[nH]1)C1CC1:

conformer	shape	relative energy (kJ/mol)
1	C1-O2-C3-N4 68°; O2-C3-N4-C5 69°; C3-N4-C5-C6 148°; O2-C3-C10-C11 -73°; hydrogen bond N9-H···O2 2.22 Å	0.0
2	C1-O2-C3-N4 -67°; O2-C3-N4-C5 -69°; C3-N4-C5-C6 -141°; O2-C3-C10-C11 -85°; hydrogen bond N9-H···O2 2.25 Å	1.4
3	C1-O2-C3-N4 -70°; O2-C3-N4-C5 -71°; C3-N4-C5-C6 -135°; O2-C3-C10-C11 24°	3.6
4	C1-O2-C3-N4 -169°; O2-C3-N4-C5 71°; C3-N4-C5-C6 131°; O2-C3-C10-C11 -93°; hydrogen bond N9-H···O2 2.28 Å	4.2
5	C1-O2-C3-N4 66°; O2-C3-N4-C5 70°; C3-N4-C5-C6 147°; O2-C3-C10-C11 168°; hydrogen bond N9-H···O2 2.22 Å	8.2

COCC[P@H]CC(C)=O:

conformer	shape	relative energy (kJ/mol)
1	C1-O2-C3-C4 -179°; O2-C3-C4-P5 57°; C3-C4-P5-C6 -94°; C4-P5-C6-C7 -62°; P5-C6-C7-C8 -91°	0.0
2	C1-O2-C3-C4 -178°; O2-C3-C4-P5 62°; C3-C4-P5-C6 -87°; C4-P5-C6-C7 -45°; P5-C6-C7-C8 113°	0.1
3	C1-O2-C3-C4 -179°; O2-C3-C4-P5 52°; C3-C4-P5-C6 42°; C4-P5-C6-C7 -68°; P5-C6-C7-C8 -66°	0.4
4	C1-O2-C3-C4 179°; O2-C3-C4-P5 54°; C3-C4-P5-C6 41°; C4-P5-C6-C7 71°; P5-C6-C7-C8 83°	2.2
5	C1-O2-C3-C4 -84°; O2-C3-C4-P5 -68°; C3-C4-P5-C6 120°; C4-P5-C6-C7 -47°; P5-C6-C7-C8 -83°	5.7

C[C@]1(CB(O)O)CC[C@H](N)CO1:

conformer	shape	relative energy (kJ/mol)
1	C1-C2-C3-B4 172°; C2-C3-B4-O5 -33°; C3-B4-O5-H18 1°; C3-B4-O6-H19 176°; C8-C9-N10-H25 54°; C1 on C2 axial; C3 on C2 equatorial; N10 on C9 equatorial; hydrogen bond O5-H···O12 1.87 Å	0.0
2	C1-C2-C3-B4 173°; C2-C3-B4-O5 148°; C3-B4-O5-H18 -2°; C3-B4-O6-H19 0°; C8-C9-N10-H25 -50°; C1 on C2 axial; C3 on C2 equatorial; N10 on C9 equatorial; hydrogen bond O6-H···O12 1.88 Å	12.3
3	C1-C2-C3-B4 -64°; C2-C3-B4-O5 -177°; C3-B4-O5-H18 0°; C3-B4-O6-H19 180°; C8-C9-N10-H25 -179°; C1 on C2 axial; C3 on C2 equatorial; N10 on C9 equatorial	19.0
4	C1-C2-C3-B4 -64°; C2-C3-B4-O5 180°; C3-B4-O5-H18 -180°; C3-B4-O6-H19 -180°; C8-C9-N10-H25 56°; C1 on C2 axial; C3 on C2 equatorial; N10 on C9 equatorial	33.1

C[C@]1(CB(O)O)CC[C@@H](N)CO1:

conformer	shape	relative energy (kJ/mol)
1	C1-C2-C3-B4 62°; C2-C3-B4-O5 36°; C3-B4-O5-H18 -1°; C3-B4-O6-H19 -177°; C8-C9-N10-H25 -50°; C1 on C2 axial; C3 on C2 equatorial; N10 on C9 axial; hydrogen bond O5-H···O12 1.90 Å	0.0
2	C1-C2-C3-B4 66°; C2-C3-B4-O5 23°; C3-B4-O5-H18 -1°; C3-B4-O6-H19 3°; C8-C9-N10-H25 -65°; C1 on C2 equatorial; C3 on C2 axial; N10 on C9 equatorial; hydrogen bond O5-H···O12 1.90 Å	10.0
3	C1-C2-C3-B4 156°; C2-C3-B4-O5 -117°; C3-B4-O5-H18 5°; C3-B4-O6-H19 179°; C8-C9-N10-H25 69°; C1 on C2 axial; C3 on C2 equatorial; N10 on C9 axial	14.3
4	C1-C2-C3-B4 -67°; C2-C3-B4-O5 12°; C3-B4-O5-H18 179°; C3-B4-O6-H19 1°; C8-C9-N10-H25 76°; C1 on C2 axial; C3 on C2 equatorial; N10 on C9 axial	19.3
5	C1-C2-C3-B4 62°; C2-C3-B4-O5 30°; C3-B4-O5-H18 -1°; C3-B4-O6-H19 2°; C8-C9-N10-H25 175°; hydrogen bond O5-H···O12 1.90 Å	23.5